Torsional profiles, computed (isolated molecules, the rest relaxed at each angle, atoms numbered as in the SMILES, hydrogens last, ±0.4 kJ/mol)

**c1ccc(Oc2c[nH]c3ccccc23)cc1**

C3-C4-O5-C6 angle (degrees)  energy (kJ/mol)
0                            0
30                           1
60                           8
90                           15
120                          8
150                          1
180                          0
210                          1
240                          8
270                          15
300                          8
330                          1

**C=C(C)[C@@H]1C=CC1**

C1-C2-C4-C5 angle (degrees)  energy (kJ/mol)
0                            0
30                           6
60                           10
90                           8
120                          5
150                          10
180                          10
210                          2
240                          3
270                          9
300                          15
330                          5

**FC/C=C/Cl**

F1-C2-C3-C4 angle (degrees)  energy (kJ/mol)
0                            0
30                           5
60                           10
90                           4
120                          0
150                          5
180                          11
210                          5
240                          0
270                          4
300                          10
330                          5